# Binding of pairs of molecules (computed, gas phase, best geometry found, against the relaxed molecules far apart, machine-learned potential, ±0.1 kcal/mol)

pair                                            binding energy (kcal/mol)
CC (ethane) with Oc1ccccn1 (2-hydroxypyridine)  2.5
C[Si](C)(C)CP with c1ccsc1 (thiophene)          4.5
O/C=C/Br with CC=O (acetaldehyde)               7.7